Geometry, computed (gas phase, Å, at the energy minimum)

Nc1ccnc2c1C[C@](Cl)(C(=O)[C@@H]1COCO1)CC2, C13H15ClN2O3

34
C13H15ClN2O3
H -2.792 1.707 -1.516
C 1.286 -0.518 -1.137
C -1.926 0.601 0.691
N -3.228 2.097 -0.699
H -0.978 -1.837 2.711
H 4.705 -2.201 -2.963
H 0.036 -0.424 2.891
Cl 1.360 1.112 0.970
H -0.434 -2.040 0.343
C -3.759 0.812 2.692
H 1.084 -1.828 1.210
H 3.386 -1.101 -3.520
C 3.992 -1.437 -2.673
O 0.835 -0.583 -2.255
C -3.064 1.395 0.482
C 0.409 -0.127 0.051
C -0.623 -0.947 2.195
H 4.139 0.848 -0.532
C 0.149 -1.336 0.944
N -2.701 0.031 2.903
H -0.695 1.474 -0.831
O 4.673 -0.360 -2.093
H -4.878 2.112 1.402
C -3.992 1.503 1.516
H -1.273 -0.134 -1.222
C 3.673 0.311 -1.350
H -4.162 2.424 -0.877
C -1.807 -0.065 1.909
C 2.754 -0.841 -0.873
H -4.468 0.882 3.508
O 3.153 -1.949 -1.658
H 2.923 -1.080 0.174
C -0.899 0.490 -0.404
H 3.122 1.006 -1.990

Rotational constants (GHz): 0.903, 0.183, 0.172

CC(=O)N[C@H]1CCCC[C@H]1C#N, C9H14N2O

26
C9H14N2O
H -1.338 -0.824 -0.359
H -3.363 -1.081 0.475
H 2.840 -1.668 0.766
H 0.842 -0.618 1.799
C -2.194 0.754 0.594
C 1.604 0.015 1.338
C 0.935 1.222 0.693
H 2.268 0.346 2.137
C 0.783 -0.024 -1.477
H -4.288 0.435 0.509
O -2.128 1.939 0.867
C 2.380 -0.794 0.306
N -0.817 -0.836 -3.389
C -3.414 -0.080 0.898
N -1.152 0.088 0.018
H 1.552 0.620 -1.910
H 3.191 -0.183 -0.100
C 0.009 0.825 -0.456
C 1.471 -1.238 -0.833
H 0.712 -1.927 -0.454
H 0.350 1.788 1.415
H 1.698 1.896 0.294
H 2.030 -1.776 -1.598
H -3.521 -0.155 1.978
H -0.351 1.732 -0.945
C -0.098 -0.455 -2.567

Rotational constants (GHz): 1.152, 0.778, 0.554

CC(=O)N[C@H]1CCCC[C@@H]1C#N, C9H14N2O

26
C9H14N2O
H 2.164 -1.004 0.075
C 1.384 -0.413 0.557
H 0.345 1.048 2.674
C 0.076 -0.636 -0.195
H -0.662 1.531 -3.828
O 0.596 1.894 -1.346
C 0.111 -0.020 2.687
H 1.662 0.637 0.463
C 0.303 1.093 -3.580
H -0.851 1.202 0.396
C -1.204 -0.255 1.955
H -2.013 0.315 2.410
H 1.079 1.781 -3.902
C -1.074 0.137 0.479
H -0.174 -1.699 -0.147
H 0.407 0.147 -4.107
C 0.385 0.944 -2.081
N 0.191 -0.319 -1.610
H 2.185 -0.607 2.545
C -2.322 -0.119 -0.243
H -0.111 -1.013 -2.268
H 0.007 -0.313 3.732
C 1.245 -0.794 2.026
H -1.480 -1.311 2.018
H 1.044 -1.866 2.111
N -3.293 -0.362 -0.822

Rotational constants (GHz): 1.301, 0.751, 0.555

C[Si](C)(C)[C@H]1C[C@H]1/C=C/c1ccc(Cl)cc1, C14H19ClSi

35
C14H19ClSi
H -1.616 3.158 0.062
C 0.439 3.948 -2.131
H 1.606 1.364 0.706
H -2.312 0.839 -1.859
C 0.104 -2.771 2.783
Cl 2.170 -6.070 1.913
H -0.691 -0.569 -0.581
C -0.233 -2.254 1.529
H 1.505 3.118 0.851
H -0.095 -2.616 -0.591
H 0.911 -0.005 -1.922
C -1.328 2.228 -0.420
C -1.144 -0.250 0.351
C -1.898 1.010 0.306
H 1.558 1.200 -3.025
H -3.473 1.923 -0.970
C -0.986 -0.998 1.451
H -2.467 1.232 1.199
H 2.662 2.394 -0.266
H 0.229 4.794 -1.474
C 0.689 0.941 -2.415
H -1.424 -0.653 2.382
H -0.210 -2.243 3.674
C 0.912 -4.136 0.508
H -0.150 0.786 -3.095
H 1.102 -4.329 3.887
C 0.176 -2.967 0.395
H 1.426 4.104 -2.569
C 1.656 2.299 0.146
H 1.221 -4.681 -0.372
C 0.841 -3.942 2.913
H -0.293 3.966 -2.940
Si 0.363 2.329 -1.201
C 1.245 -4.614 1.770
C -2.495 1.466 -0.996

Rotational constants (GHz): 0.933, 0.152, 0.143

C[Si](C)(C)[C@H]1C[C@H]1/C=C\c1ccc(Cl)cc1, C14H19ClSi

35
C14H19ClSi
H 0.575 2.714 -1.868
H 3.460 -1.092 2.658
H 1.513 -0.202 -1.506
H -1.259 3.709 -0.526
H -1.474 -0.125 1.292
H -2.539 -0.950 0.151
H -0.709 -0.051 -2.374
H -4.278 1.812 -1.296
Cl 2.376 -5.630 1.379
H -3.173 2.261 -2.596
C 1.724 0.324 1.222
H -0.903 2.867 0.987
H 0.549 -4.008 -0.062
H -3.187 0.299 1.212
C 2.997 -3.102 2.101
C 1.193 -3.361 0.516
C -3.380 1.505 -1.837
H 0.975 1.536 -3.197
C 1.040 -1.981 0.470
H -3.606 0.570 -2.350
H -2.558 3.322 0.595
C 2.827 -1.726 2.051
C 1.303 1.102 0.211
C 2.177 -3.911 1.326
C 0.963 0.662 -1.157
C -1.621 2.953 0.172
H 3.750 -3.548 2.733
C -2.319 0.014 0.615
C 0.608 1.682 -2.193
H 0.254 -1.559 -0.139
Si -1.932 1.313 -0.671
H 1.245 2.168 0.399
H 2.019 0.817 2.141
C -0.471 0.754 -1.684
C 1.862 -1.138 1.226

Rotational constants (GHz): 0.875, 0.180, 0.168

CC(C)C1CCN(F)CC1, C8H16FN

26
C8H16FN
C -0.686 -2.555 -0.575
H -2.005 -0.919 -0.920
H -0.683 1.797 2.140
C 1.604 0.715 1.477
C -0.292 2.147 1.177
H 0.691 -0.948 -2.350
C -0.814 1.283 0.037
H -0.564 0.272 -2.578
H -0.566 3.190 1.044
H 2.688 0.733 1.558
H -0.438 1.686 -0.905
F 1.569 2.842 2.303
H 1.624 0.115 -0.577
H 0.376 -2.800 -0.610
H 1.498 -1.215 0.570
H -1.059 -2.807 0.418
H -0.863 -1.401 -3.034
C 1.148 -0.205 0.352
N 1.162 2.066 1.163
C -0.382 -0.763 -2.292
C -0.372 -0.169 0.203
C -0.922 -1.083 -0.901
H -0.798 -0.528 1.149
H -1.192 -3.194 -1.298
H 1.182 0.390 2.437
H -1.904 1.350 0.012

Rotational constants (GHz): 2.936, 0.703, 0.649